A relaxed molecule: calculated positions (Å); atoms in no particular order

atom,x (Å),y (Å),z (Å)
H1,2.505,-1.002,0.730
C2,1.678,-0.766,1.402
F3,0.769,3.202,0.446
H4,-1.944,-0.498,-1.219
O5,-0.351,1.539,-0.541
H6,-1.288,-1.995,-1.910
C7,0.198,-0.659,-1.139
H8,1.003,-1.620,1.445
F9,-1.178,3.517,-0.400
H10,0.364,-0.226,-2.125
C11,-1.188,-1.276,-1.094
H12,2.088,-0.591,2.391
H13,-2.231,-2.177,0.289
N14,0.981,0.439,0.974
O15,-1.317,-1.917,0.166
F16,-0.975,2.405,1.423
H17,0.941,-1.435,-0.972
C18,0.360,0.419,-0.111
C19,-0.415,2.643,0.247

Bonds of each atom but hydrogen, with their lengths:
C2: H1 1.091, H8 1.089, H12 1.085, N14 1.456
F3: C19 1.324
O5: C18 1.395, C19 1.358
C7: H10 1.090, C11 1.518, H17 1.087, C18 1.498
F9: C19 1.328
C11: H4 1.092, H6 1.092, C7 1.518, O15 1.420
N14: C2 1.456, C18 1.250
O15: C11 1.420, H13 0.958
F16: C19 1.324
C18: O5 1.395, C7 1.498, N14 1.250
C19: F3 1.324, O5 1.358, F9 1.328, F16 1.324

Double bond: N14=C18

N14=C18 E: C2 and O5 on opposite sides

SMILES: C/N=C(\CCO)OC(F)(F)F

Atoms in the order of the SMILES: C2, N14, C18, C7, C11, O15, O5, C19, F16, F3, F9